**Computed isomers of C10H11BrO2 (gas phase, 298.15 K, ±0.02 eV)**

isomer: relative enthalpy (eV)
O=C(O)CC[C@H](Br)c1ccccc1: 0.000
OCCc1cc2c(cc1Br)CCO2: 1.180
O=CCC[C@H](Br)Oc1ccccc1: 1.305
O=C(CBr)OCCc1ccccc1: 0.640
CC(=O)O[C@H](CBr)c1ccccc1: 0.384
CC(=O)C[C@H](Br)Oc1ccccc1: 1.072